Electron affinities of radicals, computed (gas phase, 298.15 K, ±0.6 kcal/mol)

radical: anion; electron affinity (kcal/mol)
[NH]CC1C(=O)NC(=O)C1c1ccco1: [NH-]CC1C(=O)NC(=O)C1c1ccco1; 35.9
NCC1[C](c2ccco2)C(=O)NC1=O: NCC1C(=O)NC(=O)[C-]1c1ccco1; 50.0
NC[C]1C(=O)NC(=O)C1c1ccco1: NC[C-]1C(=O)NC(=O)C1c1ccco1; 53.9